**Conformers (computed, isolated molecules, atoms numbered as in the SMILES, hydrogens last, ±0.1 kcal/mol)**

CO[C@H](B(O)O)[C@H](Oc1c[nH]nn1)SCCSc1ncc[nH]1

conformer: shape | energy above the lowest (kcal/mol)
1: C1-O2-C3-B4 -149°; O2-C3-B4-O5 -78°; C3-B4-O5-H27 -170°; C3-B4-O6-H28 2°; O2-C3-C7-O8 -61°; hydrogen bond O5-H···N19 1.81 Å | 0.00
2: C1-O2-C3-B4 75°; O2-C3-B4-O5 99°; C3-B4-O5-H27 1°; C3-B4-O6-H28 178°; O2-C3-C7-O8 -53° | 3.51
3: C1-O2-C3-B4 -144°; O2-C3-B4-O5 -68°; C3-B4-O5-H27 178°; C3-B4-O6-H28 5°; O2-C3-C7-O8 -54° | 7.23
4: C1-O2-C3-B4 73°; O2-C3-B4-O5 -36°; C3-B4-O5-H27 176°; C3-B4-O6-H28 171°; O2-C3-C7-O8 71° | 7.29
5: C1-O2-C3-B4 -152°; O2-C3-B4-O5 118°; C3-B4-O5-H27 180°; C3-B4-O6-H28 178°; O2-C3-C7-O8 -60° | 7.49

CS/C=C/c1cccc(CC#N)c1

1: C1-S2-C3-C4 155°; C3-C4-C5-C6 167°; C8-C9-C10-C11 -170° | 0.00
2: C1-S2-C3-C4 154°; C3-C4-C5-C6 -10°; C8-C9-C10-C11 -3° | 0.49
3: C1-S2-C3-C4 154°; C3-C4-C5-C6 168°; C8-C9-C10-C11 -85° | 1.00
4: C1-S2-C3-C4 -150°; C3-C4-C5-C6 16°; C8-C9-C10-C11 -94° | 1.07